**Computed conformers (gas phase, atoms numbered as in the SMILES, hydrogens last, ±0.4 kJ/mol)**

C=C/C=N\CF

conformer: shape, relative energy (kJ/mol)
1: C1-C2-C3-N4 180°; C3-N4-C5-F6 1°, 0.00
2: C1-C2-C3-N4 -179°; C3-N4-C5-F6 180°, 4.46
3: C1-C2-C3-N4 -29°; C3-N4-C5-F6 -158°, 16.00

C[C@H]1C[C@H]2C[C@@]2(Cl)C1

1: differs in other angles, 0.00
2: differs in other angles, 3.38